Deprotonation enthalpies (computed, gas phase, 298.15 K, ±1.8 kJ/mol)

**O=CCC(=O)C(=O)O**

{"ion_formed": "O=C[CH-]C(=O)C(=O)O", "atom": "C", "deprotonation_enthalpy_kj_per_mol": 1326.3}
{"ion_formed": "O=CCC(=O)C(=O)[O-]", "atom": "O", "deprotonation_enthalpy_kj_per_mol": 1373.2}

**O=CCC(=O)CF**

{"ion_formed": "O=C[CH-]C(=O)CF", "atom": "C", "deprotonation_enthalpy_kj_per_mol": 1389.8}
{"ion_formed": "O=CCC(=O)[CH-]F", "atom": "C", "deprotonation_enthalpy_kj_per_mol": 1479.0}

**O=CCC(=O)CO**

{"ion_formed": "O=C[CH-]C(=O)CO", "atom": "C", "deprotonation_enthalpy_kj_per_mol": 1376.3}
{"ion_formed": "O=CCC(=O)[CH-]O", "atom": "C", "deprotonation_enthalpy_kj_per_mol": 1466.5}
{"ion_formed": "O=CCC(=O)C[O-]", "atom": "O", "deprotonation_enthalpy_kj_per_mol": 1501.9}

**O=CCC(=O)Cl**

{"ion_formed": "O=C[CH-]C(=O)Cl", "atom": "C", "deprotonation_enthalpy_kj_per_mol": 1346.7}